Effects of one substituent, calculated (isolated molecules, 298.15 K, ±0.6 kcal/mol)

Bond dissociation enthalpy

substituent: molecule, product, bond dissociation enthalpy (kcal/mol)
- H: O=S(=O)(NCc1ccccc1)c1ccccc1, O=[S](=O)c1ccccc1 + [NH]Cc1ccccc1, 75.6
- amino: Nc1cccc(S(=O)(=O)NCc2ccccc2)c1, Nc1cccc([S](=O)=O)c1 + [NH]Cc1ccccc1, 75.8
- methyl: Cc1cccc(S(=O)(=O)NCc2ccccc2)c1, Cc1cccc([S](=O)=O)c1 + [NH]Cc1ccccc1, 76.1
- fluoro: O=S(=O)(NCc1ccccc1)c1cccc(F)c1, O=[S](=O)c1cccc(F)c1 + [NH]Cc1ccccc1, 76.3
- hydroxy: O=S(=O)(NCc1ccccc1)c1cccc(O)c1, O=[S](=O)c1cccc(O)c1 + [NH]Cc1ccccc1, 76.4
- mercapto: O=S(=O)(NCc1ccccc1)c1cccc(S)c1, O=[S](=O)c1cccc(S)c1 + [NH]Cc1ccccc1, 76.9
- chloro: O=S(=O)(NCc1ccccc1)c1cccc(Cl)c1, O=[S](=O)c1cccc(Cl)c1 + [NH]Cc1ccccc1, 77.0
- bromo: O=S(=O)(NCc1ccccc1)c1cccc(Br)c1, O=[S](=O)c1cccc(Br)c1 + [NH]Cc1ccccc1, 77.2

Proton affinity

substituent: molecule, product, proton affinity (kcal/mol)
- nitro: O=[N+]([O-])c1cnc(CO)cn1, O=[N+]([O-])c1c[nH+]c(CO)cn1, 205.2
- bromo: OCc1cnc(Br)cn1, OCc1cnc(Br)c[nH+]1, 213.1
- acetyl: CC(=O)c1cnc(CO)cn1, CC(=O)c1c[nH+]c(CO)cn1, 215.5
- methoxycarbonyl: COC(=O)c1cnc(CO)cn1, COC(=O)c1c[nH+]c(CO)cn1, 216.3
- hydroxy: OCc1cnc(O)cn1, OCc1cnc(O)c[nH+]1, 218.1
- vinyl: C=Cc1cnc(CO)cn1, C=Cc1c[nH+]c(CO)cn1, 220.1
- tert-butyl: CC(C)(C)c1cnc(CO)cn1, CC(C)(C)c1c[nH+]c(CO)cn1, 222.7
- benzyl: OCc1cnc(Cc2ccccc2)cn1, OCc1cnc(Cc2ccccc2)c[nH+]1, 223.4

substituent: molecule, product, proton affinity (kcal/mol)
- carboxy: O=C(O)C(O)C(=O)Cc1ccc(F)cc1, O=C(O)C(O)C(=[OH+])Cc1ccc(F)cc1, 196.2
- ethynyl: C#CC(O)C(=O)Cc1ccc(F)cc1, C#CC(O)C(=[OH+])Cc1ccc(F)cc1, 198.9
- H: O=C(CO)Cc1ccc(F)cc1, OCC(=[OH+])Cc1ccc(F)cc1, 199.9
- acetoxy: CC(=O)OC(O)C(=O)Cc1ccc(F)cc1, CC(=O)OC(O)C(=[OH+])Cc1ccc(F)cc1, 201.4
- cyclopropyl: O=C(Cc1ccc(F)cc1)C(O)C1CC1, OC(C(=[OH+])Cc1ccc(F)cc1)C1CC1, 205.5
- 2-oxopropyl: CC(=O)CC(O)C(=O)Cc1ccc(F)cc1, CC(=O)CC(O)C(=[OH+])Cc1ccc(F)cc1, 209.4